A distorted molecule: computed positions (Å) and forces (kJ/mol/Å, ±0.9); atoms in the order of the SMILES, hydrogens last

C[S@@](=O)[C@H](Cl)CF

Energy above the relaxed shape: 348.9 kJ/mol

atom  x (Å)   y (Å)   z (Å)   Fx (kJ/mol/Å)  Fy (kJ/mol/Å)  Fz (kJ/mol/Å)
C1    -0.814  -0.446  -1.428  553.9          -1468.7        -452.0
S2    1.129   -0.519  -1.006  -500.2         -38.0          13.0
O3    1.515   0.761   -1.545  171.8          174.7          -35.2
C4    0.626   -0.230  0.815   647.9          -811.0         -323.6
Cl5   0.004   -1.762  1.487   -51.9          50.1           -6.7
C6    0.145   0.949   1.145   -433.9         626.0          66.9
F7    -1.231  1.045   0.916   -106.3         -28.0          -7.7
H8    -1.188  -1.421  -0.888  39.5           201.5          -13.9
H9    -0.945  -1.069  -2.510  36.0           288.5          216.6
H10   -1.260  0.296   -1.150  -449.1         833.8          237.9
H11   1.684   -0.349  1.165   -70.6          85.8           20.3
H12   0.204   0.907   2.184   41.9           148.0          201.2
H13   0.444   1.834   0.550   121.0          -62.8          83.2